# Geometry and vibrations, computed (gas phase, Å, at the energy minimum)

## COC(=O)[C@H]1C[C@H]2C[C@H](N)C[C@@]2(C(C)(C)C)C1, C14H25NO2

Vibrational wavenumbers, cm⁻¹: 11, 50, 84, 98, 113, 155, 156, 189, 203, 216, 222, 236, 249, 265, 294, 308, 312, 333, 348, 362, 374, 406, 418, 442, 469, 485, 521, 554, 617, 628, 733, 753, 777, 810, 863, 875, 884, 896, 911, 943, 946, 950, 957, 960, 981, 989, 1020, 1026, 1039, 1059, 1062, 1078, 1090, 1121, 1135, 1156, 1167, 1185, 1206, 1220, 1227, 1237, 1253, 1261, 1265, 1271, 1274, 1288, 1298, 1313, 1321, 1345, 1356, 1362, 1398, 1404, 1407, 1413, 1415, 1433, 1479, 1484, 1490, 1492, 1494, 1496, 1496, 1507, 1508, 1510, 1516, 1522, 1526, 1657, 1787, 2972, 3029, 3032, 3035, 3036, 3043, 3048, 3049, 3065, 3076, 3085, 3094, 3097, 3098, 3101, 3103, 3106, 3111, 3115, 3117, 3123, 3147, 3179, 3490, 3574
Zero-point energy: 237.8 kcal/mol
Entropy at 298.15 K (vibrations below 60 cm^-1 counted as 60): 553.6 J/(mol K)
Rotational constants (GHz): 0.673, 0.321, 0.255

42
COC(=O)[C@H]1C[C@H]2C[C@H](N)C[C@@]2(C(C)(C)C)C1
C 2.78 4.40 1.13
O 2.56 3.03 0.81
C 1.32 2.58 1.09
O 0.47 3.28 1.57
C 1.14 1.14 0.70
C 0.50 0.31 1.80
C -0.08 -0.92 1.08
C -1.43 -1.37 1.65
C -2.43 -0.48 0.92
N -3.79 -0.98 1.03
C -1.91 -0.52 -0.51
C -0.37 -0.47 -0.40
C 0.32 -1.37 -1.47
C -0.02 -2.85 -1.26
C 1.84 -1.24 -1.42
C -0.16 -0.98 -2.87
C 0.13 0.99 -0.44
H 3.81 4.61 0.86
H 2.62 4.57 2.19
H 2.11 5.04 0.56
H 2.11 0.73 0.41
H -0.30 0.90 2.25
H 1.20 0.04 2.59
H 0.65 -1.73 1.11
H -1.48 -1.28 2.74
H -1.64 -2.40 1.38
H -2.33 0.55 1.31
H -4.10 -0.97 1.99
H -4.43 -0.38 0.52
H -2.30 0.29 -1.13
H -2.26 -1.46 -0.94
H 0.48 -3.45 -2.03
H 0.33 -3.22 -0.29
H -1.09 -3.05 -1.33
H 2.29 -1.90 -2.17
H 2.17 -0.22 -1.65
H 2.24 -1.52 -0.45
H -1.23 -1.13 -2.99
H 0.06 0.07 -3.09
H 0.35 -1.58 -3.62
H -0.70 1.67 -0.23
H 0.54 1.28 -1.41

## COC(=O)[C@H]1C[C@H]2C[C@H]2[C@H]1CNC(=O)c1ccn[nH]1, C13H17N3O3

Vibrational wavenumbers, cm⁻¹: 21, 33, 39, 48, 78, 93, 132, 139, 159, 174, 185, 219, 242, 275, 313, 328, 368, 390, 430, 472, 516, 531, 568, 583, 613, 624, 652, 705, 707, 765, 779, 784, 813, 828, 834, 844, 888, 894, 911, 936, 948, 970, 1008, 1008, 1023, 1048, 1063, 1067, 1077, 1081, 1098, 1111, 1133, 1147, 1151, 1185, 1201, 1215, 1220, 1225, 1236, 1259, 1279, 1308, 1321, 1333, 1340, 1348, 1360, 1365, 1379, 1414, 1415, 1448, 1478, 1481, 1496, 1497, 1499, 1506, 1510, 1552, 1605, 1718, 1757, 3041, 3053, 3068, 3071, 3075, 3123, 3127, 3151, 3152, 3183, 3183, 3193, 3237, 3254, 3269, 3617, 3658
Zero-point energy: 187.6 kcal/mol
Entropy at 298.15 K (vibrations below 60 cm^-1 counted as 60): 561.1 J/(mol K)
Rotational constants (GHz): 0.714, 0.205, 0.174

36
COC(=O)[C@H]1C[C@H]2C[C@H]2[C@H]1CNC(=O)c1ccn[nH]1
C 2.16 -0.90 -3.38
O 2.03 -1.29 -2.01
C 0.99 -0.75 -1.37
O 0.22 0.01 -1.92
C 0.83 -1.21 0.07
C 1.91 -2.19 0.58
C 2.90 -1.34 1.34
C 3.37 -0.06 0.70
C 2.23 -0.04 1.69
C 0.82 -0.07 1.13
C 0.33 1.31 0.69
N -1.04 1.30 0.24
C -2.07 1.36 1.12
O -1.93 1.52 2.32
C -3.42 1.22 0.53
C -3.93 1.05 -0.74
C -5.32 0.98 -0.55
N -5.65 1.10 0.74
N -4.48 1.24 1.37
H 3.03 -1.42 -3.75
H 2.29 0.18 -3.46
H 1.27 -1.19 -3.94
H -0.15 -1.68 0.06
H 2.35 -2.77 -0.22
H 1.44 -2.88 1.28
H 3.56 -1.83 2.04
H 3.18 0.11 -0.35
H 4.31 0.34 1.05
H 2.39 0.43 2.65
H 0.16 -0.40 1.93
H 0.95 1.70 -0.11
H 0.40 1.98 1.54
H -1.21 0.99 -0.70
H -3.39 0.99 -1.67
H -6.10 0.86 -1.28
H -4.42 1.35 2.36

## COC(=O)[C@H]1C[C@H]2C[C@]3(N)CCCS[C@H]3CCN[C@@H]2O1, C14H24N2O3S

Vibrational wavenumbers, cm⁻¹: 32, 34, 60, 72, 88, 141, 146, 155, 160, 184, 225, 234, 247, 272, 284, 290, 307, 313, 325, 347, 351, 370, 396, 423, 446, 451, 466, 533, 588, 593, 635, 657, 678, 698, 712, 732, 768, 802, 813, 842, 853, 874, 884, 910, 913, 933, 950, 969, 985, 993, 1021, 1036, 1051, 1067, 1072, 1074, 1084, 1107, 1117, 1121, 1160, 1172, 1181, 1186, 1202, 1215, 1220, 1232, 1247, 1262, 1272, 1283, 1291, 1307, 1317, 1321, 1328, 1329, 1336, 1350, 1359, 1369, 1373, 1380, 1388, 1394, 1403, 1428, 1454, 1468, 1474, 1480, 1481, 1489, 1496, 1497, 1502, 1503, 1508, 1526, 1667, 1791, 3006, 3007, 3008, 3025, 3026, 3031, 3032, 3035, 3052, 3066, 3075, 3078, 3080, 3082, 3085, 3089, 3090, 3106, 3126, 3148, 3180, 3481, 3565, 3597
Zero-point energy: 241.0 kcal/mol
Entropy at 298.15 K (vibrations below 60 cm^-1 counted as 60): 587.4 J/(mol K)
Rotational constants (GHz): 0.697, 0.159, 0.146

44
COC(=O)[C@H]1C[C@H]2C[C@]3(N)CCCS[C@H]3CCN[C@@H]2O1
C 3.62 -3.85 2.56
O 2.61 -2.87 2.31
C 3.02 -1.60 2.46
O 4.14 -1.29 2.79
C 1.94 -0.60 2.11
C 1.94 -0.34 0.58
C 0.45 -0.29 0.29
C -0.06 -0.49 -1.14
C -0.88 0.68 -1.70
N -1.55 0.15 -2.89
C 0.08 1.79 -2.15
C -0.59 2.97 -2.84
C -1.62 3.66 -1.96
S -2.92 2.54 -1.42
C -1.86 1.28 -0.65
C -2.77 0.29 0.10
C -2.25 -0.24 1.45
N -1.45 -1.46 1.35
C -0.04 -1.37 1.23
O 0.64 -1.04 2.46
H 4.00 -3.75 3.58
H 3.13 -4.81 2.43
H 4.44 -3.74 1.86
H 2.17 0.31 2.67
H 2.40 -1.17 0.04
H 2.47 0.57 0.32
H 0.08 0.65 0.69
H 0.76 -0.68 -1.83
H -0.69 -1.38 -1.15
H -2.04 -0.71 -2.65
H -2.26 0.80 -3.21
H 0.81 1.34 -2.83
H 0.63 2.15 -1.28
H 0.17 3.70 -3.13
H -1.07 2.63 -3.76
H -1.14 4.08 -1.07
H -2.12 4.47 -2.48
H -1.28 1.83 0.09
H -3.70 0.80 0.31
H -3.01 -0.56 -0.53
H -3.12 -0.50 2.05
H -1.72 0.56 1.99
H -1.71 -2.15 2.03
H 0.33 -2.35 0.91

## COC(=O)[C@H]1C[C@@H]2C[C@]3(N)CCCS[C@H]3CCN[C@H]2O1, C14H24N2O3S

Vibrational wavenumbers, cm⁻¹: 25, 39, 43, 67, 110, 126, 153, 159, 171, 202, 212, 222, 244, 259, 290, 296, 312, 338, 344, 354, 359, 375, 410, 435, 460, 485, 491, 505, 570, 586, 604, 669, 704, 710, 757, 776, 821, 823, 838, 847, 870, 878, 900, 918, 936, 938, 953, 980, 1002, 1012, 1022, 1033, 1046, 1056, 1068, 1082, 1098, 1109, 1123, 1133, 1144, 1154, 1174, 1185, 1190, 1204, 1211, 1217, 1222, 1225, 1261, 1274, 1277, 1295, 1310, 1316, 1320, 1325, 1342, 1355, 1361, 1372, 1386, 1388, 1390, 1394, 1405, 1410, 1428, 1468, 1476, 1478, 1482, 1487, 1488, 1493, 1496, 1499, 1507, 1508, 1646, 1790, 2936, 2952, 3001, 3008, 3026, 3031, 3035, 3040, 3045, 3056, 3057, 3063, 3078, 3084, 3085, 3102, 3108, 3126, 3142, 3145, 3178, 3479, 3514, 3569
Zero-point energy: 241.0 kcal/mol
Entropy at 298.15 K (vibrations below 60 cm^-1 counted as 60): 582.3 J/(mol K)
Rotational constants (GHz): 0.732, 0.171, 0.157

44
COC(=O)[C@H]1C[C@@H]2C[C@]3(N)CCCS[C@H]3CCN[C@H]2O1
C 1.74 5.23 -0.54
O 1.82 4.23 0.48
C 0.63 3.73 0.85
O -0.42 4.12 0.43
C 0.79 2.65 1.91
C -0.43 1.76 2.00
C -0.19 0.75 0.87
C -0.77 -0.62 1.18
C -1.13 -1.56 0.02
N -2.23 -0.96 -0.73
C -1.52 -2.89 0.72
C -1.97 -4.02 -0.19
C -0.84 -4.46 -1.10
S -0.32 -3.11 -2.17
C 0.05 -1.79 -0.96
C 0.46 -0.60 -1.85
C 1.82 0.04 -1.56
N 1.75 1.16 -0.63
C 1.35 0.78 0.71
O 1.85 1.75 1.62
H 2.76 5.54 -0.72
H 1.13 6.06 -0.21
H 1.30 4.81 -1.44
H 1.04 3.14 2.85
H -0.43 1.25 2.97
H -1.36 2.30 1.88
H -0.64 1.15 -0.04
H -0.10 -1.13 1.87
H -1.71 -0.47 1.73
H -2.43 -1.51 -1.55
H -3.06 -0.93 -0.16
H -0.66 -3.24 1.30
H -2.31 -2.65 1.43
H -2.83 -3.72 -0.79
H -2.29 -4.86 0.43
H -1.15 -5.26 -1.78
H 0.01 -4.82 -0.52
H 0.91 -2.13 -0.37
H 0.50 -0.96 -2.88
H -0.33 0.16 -1.84
H 2.50 -0.75 -1.20
H 2.23 0.43 -2.49
H 2.68 1.57 -0.54
H 1.80 -0.18 1.01